**Computed vibrations (isolated molecules, harmonic)**

CC(=O)NCOC(=O)[C@H](O)CN, C6H12N2O4

Harmonic vibrations (cm^-1): 33, 45, 73, 81, 98, 132, 157, 192, 203, 234, 270, 332, 346, 358, 418, 498, 503, 561, 581, 600, 659, 705, 805, 851, 874, 887, 919, 976, 998, 1026, 1063, 1086, 1123, 1134, 1180, 1202, 1258, 1263, 1301, 1320, 1337, 1362, 1399, 1424, 1431, 1438, 1480, 1486, 1493, 1505, 1540, 1654, 1779, 1797, 3019, 3052, 3056, 3108, 3126, 3128, 3173, 3204, 3504, 3590, 3627, 3815
Zero-point energy: 520 kJ/mol
Entropy at 298.15 K (vibrations below 60 cm^-1 counted as 60): 483.1 J/(mol K)
Rotational constants (GHz): 1.352, 0.644, 0.577

CC(=O)NCOC(=O)[C@H](O)CO, C6H11NO5

Harmonic vibrations (cm^-1): 7, 38, 42, 61, 81, 115, 146, 189, 210, 257, 321, 361, 385, 422, 472, 491, 518, 550, 609, 624, 640, 678, 830, 867, 894, 924, 967, 1008, 1032, 1060, 1093, 1122, 1151, 1178, 1229, 1248, 1268, 1298, 1340, 1355, 1384, 1406, 1428, 1437, 1468, 1479, 1489, 1496, 1508, 1544, 1772, 1773, 3026, 3045, 3060, 3120, 3135, 3139, 3162, 3202, 3654, 3739, 3814
Zero-point energy: 487 kJ/mol
Entropy at 298.15 K (vibrations below 60 cm^-1 counted as 60): 485.8 J/(mol K)
Rotational constants (GHz): 2.091, 0.425, 0.398

CC(=O)NCOC(=O)C(O)O, C5H9NO5

Harmonic vibrations (cm^-1): 34, 36, 48, 74, 84, 135, 184, 246, 285, 307, 331, 350, 435, 470, 518, 565, 605, 614, 656, 734, 800, 869, 911, 959, 995, 1063, 1071, 1124, 1134, 1184, 1224, 1258, 1293, 1327, 1338, 1403, 1413, 1438, 1477, 1484, 1494, 1516, 1545, 1779, 1788, 3054, 3096, 3119, 3128, 3176, 3203, 3643, 3759, 3834
Zero-point energy: 410 kJ/mol
Entropy at 298.15 K (vibrations below 60 cm^-1 counted as 60): 463.2 J/(mol K)
Rotational constants (GHz): 2.217, 0.545, 0.523